Dissociation curves (calculated, isolated molecules, molecules kept rigid in the shapes that they have in contact, zero with the same shapes far apart, ±0.4 kJ/mol):

C/C=C/SC and COC=O, S···H

| distance (Å) | interaction energy (kJ/mol) |
| --- | --- |
| 2.48 | -12 |
| 2.68 | -20 |
| 2.88 | -22 |
| 3.08 | -21 |
| 3.28 | -18 |
| 3.58 | -14 |
| 3.88 | -11 |
| 4.38 | -6 |
| 4.88 | -4 |
| 5.88 | -1 |
| 6.88 | -1 |
| 8.88 | 0 |

F[C@@H](Cl)C1CC1 and c1cc[nH]c1, Cl···N

| distance (Å) | interaction energy (kJ/mol) |
| --- | --- |
| 3.08 | -14 |
| 3.28 | -21 |
| 3.48 | -23 |
| 3.68 | -22 |
| 3.88 | -20 |
| 4.18 | -16 |
| 4.48 | -13 |
| 4.98 | -8 |
| 5.48 | -6 |
| 6.48 | -3 |
| 7.48 | -1 |
| 9.48 | -1 |

C#CC1=CC1 and N, H···N

| distance (Å) | interaction energy (kJ/mol) |
| --- | --- |
| 1.86 | -7 |
| 2.06 | -15 |
| 2.26 | -16 |
| 2.46 | -15 |
| 2.66 | -14 |
| 2.96 | -11 |
| 3.26 | -8 |
| 3.76 | -5 |
| 4.26 | -3 |
| 5.26 | -1 |
| 6.26 | -1 |
| 8.26 | 0 |

CBOC and c1cc[nH]c1, O···H

| distance (Å) | interaction energy (kJ/mol) |
| --- | --- |
| 1.58 | -7 |
| 1.78 | -21 |
| 1.98 | -24 |
| 2.18 | -22 |
| 2.38 | -19 |
| 2.68 | -15 |
| 2.98 | -11 |
| 3.48 | -7 |
| 3.98 | -4 |
| 4.98 | -2 |
| 5.98 | -1 |
| 7.98 | 0 |

CSC/C=N/O and c1cnc[nH]1, H···N

| distance (Å) | interaction energy (kJ/mol) |
| --- | --- |
| 1.41 | -13 |
| 1.61 | -42 |
| 1.81 | -48 |
| 2.01 | -45 |
| 2.21 | -38 |
| 2.51 | -28 |
| 2.81 | -20 |
| 3.31 | -12 |
| 3.81 | -7 |
| 4.81 | -3 |
| 5.81 | -1 |
| 7.81 | 0 |

CCC(C)CC and COC=O, C···C

| distance (Å) | interaction energy (kJ/mol) |
| --- | --- |
| 3.10 | -4 |
| 3.30 | -9 |
| 3.50 | -11 |
| 3.70 | -10 |
| 3.90 | -9 |
| 4.20 | -7 |
| 4.50 | -5 |
| 5.00 | -3 |
| 5.50 | -2 |
| 6.50 | -1 |
| 7.50 | 0 |
| 9.50 | 0 |